# Computed electron affinities of radicals (isolated molecules, 298.15 K, ±0.5 kcal/mol)

radical                               anion                                  electron affinity (kcal/mol)
[NH]C(=O)N1CCN([N+](=O)[O-])CC1       [NH-]C(=O)N1CCN([N+](=O)[O-])CC1       73.3
C[Si](C)(C)[C]1CC(=O)OC1=O            C[Si](C)(C)[C-]1CC(=O)OC1=O            63.7
C[Si](C)(C)C1[CH]C(=O)OC1=O           C[Si](C)(C)C1[CH-]C(=O)OC1=O           55.8
[CH2]S(=O)(=O)[SiH2]OCc1ccc(C#N)cc1   [CH2-]S(=O)(=O)[SiH2]OCc1ccc(C#N)cc1   65.1
CC(C)(C)c1cc(C[O])cc([N+](=O)[O-])c1  CC(C)(C)c1cc(C[O-])cc([N+](=O)[O-])c1  60.4
[O]C(=O)c1ccc(-c2ccccc2)cn1           O=C([O-])c1ccc(-c2ccccc2)cn1           82.8
O=C[C]1CC1[SiH3]                      O=C[C-]1CC1[SiH3]                      45.0
[SiH3]C1[N]C1C1CCC1                   [SiH3]C1[N-]C1C1CCC1                   30.7
[NH]C(N)C(=O)OCO                      [NH-]C(N)C(=O)OCO                      39.9
N[C](N)C(=O)OCO                       N[C-](N)C(=O)OCO                       24.4
[C]#CC1CN(C(C)(C)C)CCO1               [C-]#CC1CN(C(C)(C)C)CCO1               71.7
[CH2]C(=O)C(Cl)CO                     [CH2-]C(=O)C(Cl)CO                     60.9
CC(=O)[C](Cl)CO                       CC(=O)[C-](Cl)CO                       52.6
CC(=O)C(Cl)C[O]                       CC(=O)C(Cl)C[O-]                       63.5